# Computed conformers (isolated molecules, atoms numbered as in the SMILES, hydrogens last, machine-learned potential, ±0.1 kcal/mol)

## C[C@]1(NNC(N)=O)CCC[C@H](NC(=O)O)C1

conformer	shape	energy above the lowest (kcal/mol)
1	C1-C2-N3-N4 -56°; C2-N3-N4-C5 -138°; N3-N4-C5-N6 16°; N4-C5-N6-H22 -168°; C10-C11-N12-C13 162°; C1 on C2 equatorial; N3 on C2 axial; N12 on C11 equatorial	0.00
2	C1-C2-N3-N4 -57°; C2-N3-N4-C5 -140°; N3-N4-C5-N6 17°; N4-C5-N6-H22 -169°; C10-C11-N12-C13 84°; C1 on C2 equatorial; N3 on C2 axial; N12 on C11 equatorial	0.70
3	C1-C2-N3-N4 -56°; C2-N3-N4-C5 105°; N3-N4-C5-N6 167°; N4-C5-N6-H22 30°; C10-C11-N12-C13 80°; C1 on C2 equatorial; N3 on C2 axial; N12 on C11 equatorial	1.30
4	C1-C2-N3-N4 -60°; C2-N3-N4-C5 -111°; N3-N4-C5-N6 -170°; N4-C5-N6-H22 12°; C10-C11-N12-C13 80°; C1 on C2 equatorial; N3 on C2 axial; N12 on C11 equatorial	3.03
5	C1-C2-N3-N4 170°; C2-N3-N4-C5 103°; N3-N4-C5-N6 175°; N4-C5-N6-H22 168°; C10-C11-N12-C13 147°	3.63

## C[C@]1(NO)[C@@H](N)NC[C@]1(C(=O)CCC(F)F)C(=O)c1nnno1

conformer	shape	energy above the lowest (kcal/mol)
1	C1-C2-N3-O4 -55°; C2-N3-O4-H28 -76°; C2-C5-N6-H30 179°; C8-C9-C10-O11 -172°; C9-C10-C12-C13 -175°; hydrogen bond O4-H···N6 1.92 Å	0.00
2	C1-C2-N3-O4 175°; C2-N3-O4-H28 83°; C2-C5-N6-H30 -48°; C8-C9-C10-O11 -174°; C9-C10-C12-C13 -170°; hydrogen bond O4-H···N6 2.06 Å	0.07
3	C1-C2-N3-O4 -50°; C2-N3-O4-H28 -55°; C2-C5-N6-H30 105°; C8-C9-C10-O11 1°; C9-C10-C12-C13 160°; hydrogen bond O4-H···N6 1.92 Å	1.73
4	C1-C2-N3-O4 -58°; C2-N3-O4-H28 -56°; C2-C5-N6-H30 -76°; C8-C9-C10-O11 -160°; C9-C10-C12-C13 170°; hydrogen bond O4-H···N6 1.95 Å	1.78
5	C1-C2-N3-O4 43°; C2-N3-O4-H28 142°; C2-C5-N6-H30 56°; C8-C9-C10-O11 -97°; C9-C10-C12-C13 -150°	5.16

## C[C@]1(NO)[C@@H](N)NC[C@@]1(C(=O)CCC(F)F)C(=O)c1nnno1

conformer	shape	energy above the lowest (kcal/mol)
1	C1-C2-N3-O4 176°; C2-N3-O4-H28 39°; C2-C5-N6-H30 -150°; C8-C9-C10-O11 -49°; C9-C10-C12-C13 178°; hydrogen bond O4-H···N7 1.89 Å	0.00
2	C1-C2-N3-O4 176°; C2-N3-O4-H28 -145°; C2-C5-N6-H30 -87°; C8-C9-C10-O11 -79°; C9-C10-C12-C13 -160°; hydrogen bond N3-H···N6 2.28 Å; hydrogen bond N7-H···O4 2.14 Å	2.98
3	C1-C2-N3-O4 180°; C2-N3-O4-H28 -135°; C2-C5-N6-H30 -168°; C8-C9-C10-O11 138°; C9-C10-C12-C13 -175°; hydrogen bond O4-H···N20 2.27 Å; hydrogen bond N6-H···O4 2.26 Å	3.12
4	C1-C2-N3-O4 55°; C2-N3-O4-H28 137°; C2-C5-N6-H30 66°; C8-C9-C10-O11 -88°; C9-C10-C12-C13 -163°	3.80
5	C1-C2-N3-O4 49°; C2-N3-O4-H28 143°; C2-C5-N6-H30 163°; C8-C9-C10-O11 -84°; C9-C10-C12-C13 -63°	4.59

## C[C@]1(NO)C[C@H]2OCC[C@H]2S1

conformer	shape	energy above the lowest (kcal/mol)
1	C1-C2-N3-O4 70°; C2-N3-O4-H16 -122°; hydrogen bond N3-H···O7 2.16 Å	0.00
2	C1-C2-N3-O4 -57°; C2-N3-O4-H16 -119°	1.39
3	C1-C2-N3-O4 51°; C2-N3-O4-H16 110°	2.83
4	C1-C2-N3-O4 166°; C2-N3-O4-H16 66°; hydrogen bond O4-H···O7 1.96 Å	3.23
5	C1-C2-N3-O4 66°; C2-N3-O4-H16 -123°	4.04

## C[C@]1(NO)C[C@@H]2OCC[C@H]2S1

conformer	shape	energy above the lowest (kcal/mol)
1	C1-C2-N3-O4 175°; C2-N3-O4-H16 -49°	0.00
2	C1-C2-N3-O4 -69°; C2-N3-O4-H16 123°	0.76
3	C1-C2-N3-O4 68°; C2-N3-O4-H16 -121°	0.94
4	C1-C2-N3-O4 -166°; C2-N3-O4-H16 -105°	1.18

## C[C@]1(NO)C[C@@H]2OCC[C@@H]2S1

conformer	shape	energy above the lowest (kcal/mol)
1	C1-C2-N3-O4 172°; C2-N3-O4-H16 -47°	0.00
2	C1-C2-N3-O4 -53°; C2-N3-O4-H16 -126°	0.83
3	C1-C2-N3-O4 177°; C2-N3-O4-H16 128°	0.96
4	C1-C2-N3-O4 68°; C2-N3-O4-H16 48°	1.70
5	C1-C2-N3-O4 51°; C2-N3-O4-H16 105°	1.93